Calculated conformers (gas phase, atoms numbered as in the SMILES, hydrogens last, ±0.4 kJ/mol)

**C=CC/C(=N\C)c1ccc(OC)cc1**

conformer,shape,relative energy (kJ/mol)
1,C1-C2-C3-C4 -3°; C2-C3-C4-N5 89°; C3-C4-C7-C8 14°; C9-C10-O11-C12 0°,0.00
2,C1-C2-C3-C4 -3°; C2-C3-C4-N5 89°; C3-C4-C7-C8 16°; C9-C10-O11-C12 -180°,0.30
3,C1-C2-C3-C4 -123°; C2-C3-C4-N5 94°; C3-C4-C7-C8 180°; C9-C10-O11-C12 0°,3.74
4,C1-C2-C3-C4 -123°; C2-C3-C4-N5 91°; C3-C4-C7-C8 11°; C9-C10-O11-C12 -180°,3.77
5,C1-C2-C3-C4 130°; C2-C3-C4-N5 90°; C3-C4-C7-C8 13°; C9-C10-O11-C12 1°,4.20

**CP(C)[C@@H]1C[C@@H](CS(N)(=O)=O)[C@@H]1Cl**

conformer,shape,relative energy (kJ/mol)
1,C1-P2-C4-C5 -76°; C5-C6-C7-S8 -70°; C6-C7-S8-N9 -63°; C7-S8-N9-H26 -114°,0.00
2,C1-P2-C4-C5 -175°; C5-C6-C7-S8 175°; C6-C7-S8-N9 -70°; C7-S8-N9-H26 -131°,0.73
3,C1-P2-C4-C5 -75°; C5-C6-C7-S8 -69°; C6-C7-S8-N9 -178°; C7-S8-N9-H26 115°,1.79
4,C1-P2-C4-C5 -176°; C5-C6-C7-S8 -76°; C6-C7-S8-N9 66°; C7-S8-N9-H26 116°,3.67
5,C1-P2-C4-C5 37°; C5-C6-C7-S8 -70°; C6-C7-S8-N9 -177°; C7-S8-N9-H26 -119°,5.90

**CP(C)[C@@H]1C[C@H](CS(N)(=O)=O)[C@@H]1Cl**

conformer,shape,relative energy (kJ/mol)
1,C1-P2-C4-C5 -80°; C5-C6-C7-S8 73°; C6-C7-S8-N9 179°; C7-S8-N9-H26 -117°,0.00
2,C1-P2-C4-C5 176°; C5-C6-C7-S8 168°; C6-C7-S8-N9 58°; C7-S8-N9-H26 -138°,0.37
3,C1-P2-C4-C5 -76°; C5-C6-C7-S8 72°; C6-C7-S8-N9 179°; C7-S8-N9-H26 -117°,0.77
4,C1-P2-C4-C5 -76°; C5-C6-C7-S8 169°; C6-C7-S8-N9 58°; C7-S8-N9-H26 98°,1.58
5,C1-P2-C4-C5 -80°; C5-C6-C7-S8 73°; C6-C7-S8-N9 64°; C7-S8-N9-H26 -124°,1.63

**CP(C)[C@@H]1C[C@H](CS(N)(=O)=O)[C@H]1Cl**

conformer,shape,relative energy (kJ/mol)
1,C1-P2-C4-C5 -76°; C5-C6-C7-S8 -177°; C6-C7-S8-N9 70°; C7-S8-N9-H26 -102°,0.00
2,C1-P2-C4-C5 -75°; C5-C6-C7-S8 70°; C6-C7-S8-N9 177°; C7-S8-N9-H26 -115°,1.71
3,C1-P2-C4-C5 -176°; C5-C6-C7-S8 71°; C6-C7-S8-N9 62°; C7-S8-N9-H26 111°,1.75
4,C1-P2-C4-C5 169°; C5-C6-C7-S8 -177°; C6-C7-S8-N9 69°; C7-S8-N9-H26 130°,2.32
5,C1-P2-C4-C5 -76°; C5-C6-C7-S8 74°; C6-C7-S8-N9 -69°; C7-S8-N9-H26 -115°,3.44

**C=CO[C@@H](/C=C/O)OC(F)(F)F**

conformer,shape,relative energy (kJ/mol)
1,C1-C2-O3-C4 176°; C2-O3-C4-C5 171°; O3-C4-C5-C6 -127°; C5-C6-O7-H19 0°; O3-C4-O8-C9 138°,0.00
2,C1-C2-O3-C4 -16°; C2-O3-C4-C5 93°; O3-C4-C5-C6 -2°; C5-C6-O7-H19 -2°; O3-C4-O8-C9 90°,2.90
3,C1-C2-O3-C4 5°; C2-O3-C4-C5 163°; O3-C4-C5-C6 -5°; C5-C6-O7-H19 -1°; O3-C4-O8-C9 153°,3.53
4,C1-C2-O3-C4 159°; C2-O3-C4-C5 -59°; O3-C4-C5-C6 -114°; C5-C6-O7-H19 0°; O3-C4-O8-C9 84°,3.67
5,C1-C2-O3-C4 4°; C2-O3-C4-C5 165°; O3-C4-C5-C6 -126°; C5-C6-O7-H19 179°; O3-C4-O8-C9 158°,4.56

**C=CO[C@@H](/C=C\O)OC(F)(F)F**

conformer,shape,relative energy (kJ/mol)
1,C1-C2-O3-C4 168°; C2-O3-C4-C5 169°; O3-C4-C5-C6 4°; C5-C6-O7-H19 0°; O3-C4-O8-C9 134°,0.00
2,C1-C2-O3-C4 -172°; C2-O3-C4-C5 -64°; O3-C4-C5-C6 -36°; C5-C6-O7-H19 7°; O3-C4-O8-C9 85°,1.34
3,C1-C2-O3-C4 168°; C2-O3-C4-C5 170°; O3-C4-C5-C6 10°; C5-C6-O7-H19 -2°; O3-C4-O8-C9 -79°,1.37
4,C1-C2-O3-C4 169°; C2-O3-C4-C5 168°; O3-C4-C5-C6 94°; C5-C6-O7-H19 3°; O3-C4-O8-C9 136°; hydrogen bond O7-H···O8 1.96 Å,7.18